# Electron affinities of radicals (computed, isolated molecules, 298.15 K, machine-learned potential, ±0.03 eV)

| radical | anion | electron affinity (eV) |
| --- | --- | --- |
| C=CC1CCC[C](C(=O)Cc2nn[nH]n2)CC1 | C=CC1CCC[C-](C(=O)Cc2nn[nH]n2)CC1 | 1.770 |
| [NH]c1cccc(C(=O)NCC(F)(F)F)c1 | [NH-]c1cccc(C(=O)NCC(F)(F)F)c1 | 2.119 |
| C=C(C)C(=O)[CH]CC(=O)Cl | C=C(C)C(=O)[CH-]CC(=O)Cl | 2.429 |
| C=CC1CCCC(C(=O)[CH]c2nn[nH]n2)CC1 | C=CC1CCCC(C(=O)[CH-]c2nn[nH]n2)CC1 | 2.452 |
| C=C(C)C(=O)C[CH]C(=O)Cl | C=C(C)C(=O)C[CH-]C(=O)Cl | 2.819 |
| FC(F)(F)C1=CC=C(Cc2ccccc2)[N]1 | FC(F)(F)c1ccc(Cc2ccccc2)[n-]1 | 2.957 |
| [O]c1ccnc(-c2ccccc2)c1 | [O-]c1ccnc(-c2ccccc2)c1 | 3.120 |
| Nc1cccc(C(=O)[N]CC(F)(F)F)c1 | Nc1cccc(C(=O)[N-]CC(F)(F)F)c1 | 3.386 |
| NNC(B([O])O)(c1nnsn1)S(N)(=O)=O | NNC(B([O-])O)(c1nnsn1)S(N)(=O)=O | 4.053 |
| [NH]S(=O)(=O)C(NN)(B(O)O)c1nnsn1 | [NH-]S(=O)(=O)C(NN)(B(O)O)c1nnsn1 | 4.295 |
| N#CC1=NC=N[N]1 | N#Cc1ncn[n-]1 | 4.301 |
| C=CC1CCCC(C(=O)CC2=N[N]N=N2)CC1 | C=CC1CCCC(C(=O)Cc2nn[n-]n2)CC1 | 4.331 |